Bond strengths of NC(=O)c1[nH]ccc1COC(=O)c1cc2cccnc2o1, calculated (isolated molecules, 298.15 K, ±3 kJ/mol)

| bond | radicals formed | bond dissociation enthalpy (kJ/mol) |
| --- | --- | --- |
| C-O | [CH2]c1cc[nH]c1C(N)=O + [O]C(=O)c1cc2cccnc2o1 | 344 |
| C-H | NC(=O)c1[nH]ccc1[CH]OC(=O)c1cc2cccnc2o1 + [H] (hydrogen atom) | 380 |
| N-H | NC(=O)C1=C(COC(=O)c2cc3cccnc3o2)C=C[N]1 + [H] (hydrogen atom) | 405 |
| C-O | NC(=O)c1[nH]ccc1C[O] + O=[C]c1cc2cccnc2o1 | 428 |
| C-N | [NH2] (amino radical) + O=[C]c1[nH]ccc1COC(=O)c1cc2cccnc2o1 | 430 |
| C-H | NC(=O)c1[nH]ccc1COC(=O)c1cc2cc[c]nc2o1 + [H] (hydrogen atom) | 455 |
| C-C | NC(=O)c1[c]cc[nH]1 + [CH2]OC(=O)c1cc2cccnc2o1 | 464 |
| C-H | NC(=O)c1[nH]ccc1COC(=O)c1cc2[c]ccnc2o1 + [H] (hydrogen atom) | 473 |
| C-C | NC(=O)c1[nH]ccc1CO[C]=O + [c]1cc2cccnc2o1 | 475 |
| N-H | [NH]C(=O)c1[nH]ccc1COC(=O)c1cc2cccnc2o1 + [H] (hydrogen atom) | 478 |
| C-H | NC(=O)c1[nH]ccc1COC(=O)c1cc2c[c]cnc2o1 + [H] (hydrogen atom) | 478 |
| C-C | N[C]=O + O=C(OCc1[c][nH]cc1)c1cc2cccnc2o1 | 483 |
| C-H | NC(=O)c1[nH]c[c]c1COC(=O)c1cc2cccnc2o1 + [H] (hydrogen atom) | 501 |
| C-H | NC(=O)c1[nH][c]cc1COC(=O)c1cc2cccnc2o1 + [H] (hydrogen atom) | 502 |
| C-H | NC(=O)c1[nH]ccc1COC(=O)c1[c]c2cccnc2o1 + [H] (hydrogen atom) | 505 |